Calculated positions (Å), relaxed molecules. Atoms in the order of the SMILES, hydrogens last

OCC[C@H]1C=C1Br

atom,x (Å),y (Å),z (Å)
O1,0.402,-0.520,2.033
C2,0.304,-1.396,0.923
C3,-0.511,-0.810,-0.220
C4,0.190,0.353,-0.881
C5,-0.588,1.509,-1.512
C6,0.027,1.757,-0.403
Br7,0.461,2.963,0.925
H8,0.814,0.298,1.745
H9,-0.175,-2.296,1.302
H10,1.300,-1.677,0.561
H11,-1.482,-0.487,0.161
H12,-0.684,-1.594,-0.962
H13,1.144,0.089,-1.336
H14,-1.202,1.812,-2.337

Bonds of each atom but hydrogen, with their lengths:
O1: C2 1.417, H8 0.960
C2: O1 1.417, C3 1.521, H9 1.088, H10 1.096
C3: C2 1.521, C4 1.510, H11 1.092, H12 1.093
C4: C3 1.510, C5 1.530, C6 1.492, H13 1.089
C5: C4 1.530, C6 1.292, H14 1.072
C6: C4 1.492, C5 1.292, Br7 1.846
Br7: C6 1.846

Double bond: C5=C6

C#C/C=C/C=C/C=C\C(F)F

atom,x (Å),y (Å),z (Å)
C1,0.811,5.113,1.352
C2,1.072,3.957,1.120
C3,1.406,2.603,0.851
C4,0.499,1.676,0.482
C5,0.852,0.305,0.207
C6,-0.044,-0.634,-0.162
C7,0.341,-2.002,-0.434
C8,-0.463,-3.011,-0.802
C9,-1.931,-2.907,-0.995
F10,-2.569,-3.775,-0.159
F11,-2.259,-3.286,-2.262
H12,0.572,6.128,1.552
H13,2.448,2.323,0.951
H14,-0.541,1.961,0.383
H15,1.897,0.031,0.304
H16,-1.084,-0.346,-0.253
H17,1.399,-2.218,-0.327
H18,-0.058,-3.998,-0.980
H19,-2.349,-1.919,-0.827

Bonds of each atom but hydrogen, with their lengths:
C1: C2 1.208, H12 1.062
C2: C1 1.208, C3 1.420
C3: C2 1.420, C4 1.348, H13 1.084
C4: C3 1.348, C5 1.442, H14 1.083
C5: C4 1.442, C6 1.349, H15 1.085
C6: C5 1.349, C7 1.447, H16 1.083
C7: C6 1.447, C8 1.342, H17 1.085
C8: C7 1.342, C9 1.484, H18 1.082
C9: C8 1.484, F10 1.364, F11 1.363, H19 1.086
F10: C9 1.364
F11: C9 1.363

Double bonds: C3=C4, C5=C6, C7=C8
Triple bond: C1#C2